# Reaction energies (calculated, gas phase, 298.15 K, from a machine-learned potential, ±3 kJ/mol)

reaction                                                                                                  type                                             reaction enthalpy (kJ/mol)  Gibbs energy of reaction (kJ/mol)
C=C=CS(C)=O + O (water) ⇌ CS(=O)C=CCO                                                                     addition of water to the C=C bond                -86                         -38
C=C=CS(C)=O + BrBr (bromine) ⇌ C=C(Br)C(Br)S(C)=O                                                         addition of bromine to the C=C bond              -148                        -97
C=C=CS(C)=O + ClCl (chlorine) ⇌ C=C=CS(=O)CCl + Cl (hydrogen chloride)                                    chlorination of a saturated carbon               -105                        -103
C=C=CS(C)=O + [H][H] (hydrogen) ⇌ C=CCS(C)=O                                                              hydrogenation of the C=C bond                    -174                        -136
C=C=CS(C)=O + Br (hydrogen bromide) ⇌ CC(Br)=CS(C)=O                                                      addition of hydrogen bromide to the C=C bond     -118                        -72
C=C=CS(C)=O + O (water) ⇌ C=C(O)CS(C)=O                                                                   addition of water to the C=C bond                -133                        -81
C=C=CS(C)=O + Br (hydrogen bromide) ⇌ C=C(Br)CS(C)=O                                                      addition of hydrogen bromide to the C=C bond     -119                        -71
C=C=CS(C)=O + BrBr (bromine) ⇌ CS(=O)C=C(Br)CBr                                                           addition of bromine to the C=C bond              -150                        -102
C=C=C[N+](=O)[O-] + [H][H] (hydrogen) ⇌ C=CC[N+](=O)[O-]                                                  hydrogenation of the C=C bond                    -177                        -142
C=C=C[N+](=O)[O-] + Br (hydrogen bromide) ⇌ CC(Br)=C[N+](=O)[O-]                                          addition of hydrogen bromide to the C=C bond     -117                        -73
C=C=C[N+](=O)[O-] + BrBr (bromine) ⇌ O=[N+]([O-])C=C(Br)CBr                                               addition of bromine to the C=C bond              -144                        -96
C=C=C[N+](=O)[O-] + C=CC=C (1,3-butadiene) ⇌ C=C1CC=CCC1[N+](=O)[O-]                                      Diels-Alder reaction with 1,3-butadiene          -232                        -169
C=C=C[N+](=O)[O-] + [H][H] (hydrogen) ⇌ CC=C[N+](=O)[O-]                                                  hydrogenation of the C=C bond                    -190                        -153
C=C=C[N+](=O)[O-] + Br (hydrogen bromide) ⇌ C=C(Br)C[N+](=O)[O-]                                          addition of hydrogen bromide to the C=C bond     -115                        -70
C=C=C[N+](=O)[O-] + 3 [H][H] (hydrogen) ⇌ C=C=CN + 2 O (water)                                            reduction of the nitro group with hydrogen       -455                        -441
C=C=C[N+](=O)[O-] + BrBr (bromine) ⇌ C=C(Br)C(Br)[N+](=O)[O-]                                             addition of bromine to the C=C bond              -136                        -88
C=C=Cc1ccc(C#N)cc1 + O (water) ⇌ C=C(O)Cc1ccc(C#N)cc1                                                     addition of water to the C=C bond                -98                         -50
C=C=Cc1ccc(C#N)cc1 + C (methane) ⇌ C=C=C (allene) + Cc1ccc(C#N)cc1                                        exchange of groups with methane                  27                          20
C=C=Cc1ccc(C#N)cc1 + Cl (hydrogen chloride) ⇌ CC(Cl)=Cc1ccc(C#N)cc1                                       addition of hydrogen chloride to the C=C bond    -109                        -63
C=C=Cc1ccc(C#N)cc1 + [H][H] (hydrogen) ⇌ CC=Cc1ccc(C#N)cc1                                                hydrogenation of the C=C bond                    -171                        -135
C=C=Cc1ccc(C#N)cc1 + ClCl (chlorine) ⇌ C=C=Cc1ccc(C#N)cc1Cl + Cl (hydrogen chloride)                      chlorination of the aromatic ring                -116                        -114
C=C=Cc1ccc(C#N)cc1 + C=CC=C (1,3-butadiene) ⇌ N#Cc1ccc(C=C2CC=CCC2)cc1                                    Diels-Alder reaction with 1,3-butadiene          -209                        -146
C=C=Cc1ccc(C#N)cc1 + Cl (hydrogen chloride) ⇌ C=CC(Cl)c1ccc(C#N)cc1                                       addition of hydrogen chloride to the C=C bond    -83                         -37
C=C=Cc1ccc(C#N)cc1 + BrBr (bromine) ⇌ C=C(Br)C(Br)c1ccc(C#N)cc1                                           addition of bromine to the C=C bond              -139                        -89
C=C=Cc1ccc(C)cc1 + ClCl (chlorine) ⇌ C=C=Cc1ccc(CCl)cc1 + Cl (hydrogen chloride)                          chlorination of a saturated carbon               -114                        -110
C=C=Cc1ccc(C)cc1 + C (methane) ⇌ C=C=C (allene) + Cc1ccc(C)cc1                                            exchange of groups with methane                  28                          23
C=C=Cc1ccc(C)cc1 + ClCl (chlorine) ⇌ C=C=Cc1ccc(C)c(Cl)c1 + Cl (hydrogen chloride)                        chlorination of the aromatic ring                -127                        -122
C=C=Cc1ccc(C)cc1 + C=CC=C (1,3-butadiene) ⇌ Cc1ccc(C=C2CC=CCC2)cc1                                        Diels-Alder reaction with 1,3-butadiene          -205                        -143
C=C=Cc1ccc(C)cc1 + ClCl (chlorine) ⇌ C=C=Cc1ccc(C)cc1Cl + Cl (hydrogen chloride)                          chlorination of the aromatic ring                -122                        -120
C=C=Cc1ccc(C)cc1 + O[N+](=O)[O-] (nitric acid) ⇌ C=C=Cc1ccc(C)cc1[N+](=O)[O-] + O (water)                 nitration of the aromatic ring with nitric acid  -114                        -108
C=C=Cc1ccc(C)cc1 + Br (hydrogen bromide) ⇌ C=C(Br)Cc1ccc(C)cc1                                            addition of hydrogen bromide to the C=C bond     -104                        -58
C=C=Cc1ccc(C)cc1 + [H][H] (hydrogen) ⇌ C=CCc1ccc(C)cc1                                                    hydrogenation of the C=C bond                    -151                        -114
C=C=Cc1ccc(F)cc1 + Br (hydrogen bromide) ⇌ Fc1ccc(C=CCBr)cc1                                              addition of hydrogen bromide to the C=C bond     -112                        -67
C=C=Cc1ccc(F)cc1 + Cl (hydrogen chloride) ⇌ C=C(Cl)Cc1ccc(F)cc1                                           addition of hydrogen chloride to the C=C bond    -99                         -54
C=C=Cc1ccc(F)cc1 + [H][H] (hydrogen) ⇌ C=CCc1ccc(F)cc1                                                    hydrogenation of the C=C bond                    -152                        -115
C=C=Cc1ccc(F)cc1 + O (water) ⇌ C=CC(O)c1ccc(F)cc1                                                         addition of water to the C=C bond                -69                         -21
C=C=Cc1ccc(F)cc1 + C (methane) ⇌ C=C=C (allene) + Cc1ccc(F)cc1                                            exchange of groups with methane                  28                          21
C=C=Cc1ccc(F)cc1 + C=CC=C (1,3-butadiene) ⇌ C=C1CC=CCC1c1ccc(F)cc1                                        Diels-Alder reaction with 1,3-butadiene          -200                        -136
C=C=Cc1ccc(F)cc1 + ClCl (chlorine) ⇌ C=C=Cc1ccc(F)cc1Cl + Cl (hydrogen chloride)                          chlorination of the aromatic ring                -118                        -116
C=C=Cc1ccc(F)cc1 + [H][H] (hydrogen) ⇌ CC=Cc1ccc(F)cc1                                                    hydrogenation of the C=C bond                    -171                        -135
C=C=Cc1ccc(OC)cc1 + [H][H] (hydrogen) ⇌ C=CCc1ccc(OC)cc1                                                  hydrogenation of the C=C bond                    -151                        -114
C=C=Cc1ccc(OC)cc1 + O (water) ⇌ COc1ccc(C=CCO)cc1                                                         addition of water to the C=C bond                -77                         -31
C=C=Cc1ccc(OC)cc1 + Cl (hydrogen chloride) ⇌ C=CC(Cl)c1ccc(OC)cc1                                         addition of hydrogen chloride to the C=C bond    -88                         -42
C=C=Cc1ccc(OC)cc1 + O[N+](=O)[O-] (nitric acid) ⇌ C=C=Cc1ccc(OC)c([N+](=O)[O-])c1 + O (water)             nitration of the aromatic ring with nitric acid  -104                        -99
C=C=Cc1ccc(OC)cc1 + Cl (hydrogen chloride) ⇌ C=C(Cl)Cc1ccc(OC)cc1                                         addition of hydrogen chloride to the C=C bond    -99                         -54
C=C=Cc1ccc(OC)cc1 + ClCl (chlorine) ⇌ C=C=Cc1ccc(OC)c(Cl)c1 + Cl (hydrogen chloride)                      chlorination of the aromatic ring                -116                        -114
C=C=Cc1ccc(OC)cc1 + ClCl (chlorine) ⇌ C=C=Cc1ccc(OC)cc1Cl + Cl (hydrogen chloride)                        chlorination of the aromatic ring                -122                        -120
C=C=Cc1ccc(OC)cc1 + BrBr (bromine) ⇌ C=C(Br)C(Br)c1ccc(OC)cc1                                             addition of bromine to the C=C bond              -145                        -95
C=C=Cc1ccc([N+](=O)[O-])cc1 + C=CC=C (1,3-butadiene) ⇌ C=C1CC=CCC1c1ccc([N+](=O)[O-])cc1                  Diels-Alder reaction with 1,3-butadiene          -201                        -136
C=C=Cc1ccc([N+](=O)[O-])cc1 + ClCl (chlorine) ⇌ C=C=Cc1ccc([N+](=O)[O-])c(Cl)c1 + Cl (hydrogen chloride)  chlorination of the aromatic ring                -92                         -90
C=C=Cc1ccc([N+](=O)[O-])cc1 + Cl (hydrogen chloride) ⇌ C=C(Cl)Cc1ccc([N+](=O)[O-])cc1                     addition of hydrogen chloride to the C=C bond    -96                         -51
C=C=Cc1ccc([N+](=O)[O-])cc1 + Br (hydrogen bromide) ⇌ CC(Br)=Cc1ccc([N+](=O)[O-])cc1                      addition of hydrogen bromide to the C=C bond     -112                        -65
C=C=Cc1ccc([N+](=O)[O-])cc1 + O (water) ⇌ CC(O)=Cc1ccc([N+](=O)[O-])cc1                                   addition of water to the C=C bond                -115                        -66
C=C=Cc1ccc([N+](=O)[O-])cc1 + 3 [H][H] (hydrogen) ⇌ C=C=Cc1ccc(N)cc1 + 2 O (water)                        reduction of the nitro group with hydrogen       -455                        -442
C=C=Cc1ccc([N+](=O)[O-])cc1 + Cl (hydrogen chloride) ⇌ O=[N+]([O-])c1ccc(C=CCCl)cc1                       addition of hydrogen chloride to the C=C bond    -98                         -54
C=C=Cc1ccc([N+](=O)[O-])cc1 + BrBr (bromine) ⇌ C=C(Br)C(Br)c1ccc([N+](=O)[O-])cc1                         addition of bromine to the C=C bond              -139                        -88
C=C=Cc1ccccc1 + ClCl (chlorine) ⇌ C=C=Cc1ccccc1Cl + Cl (hydrogen chloride)                                chlorination of the aromatic ring                -121                        -119
C=C=Cc1ccccc1 + BrBr (bromine) ⇌ BrCC(Br)=Cc1ccccc1                                                       addition of bromine to the C=C bond              -153                        -103
C=C=Cc1ccccc1 + ClCl (chlorine) ⇌ C=C=Cc1ccc(Cl)cc1 + Cl (hydrogen chloride)                              chlorination of the aromatic ring                -123                        -121
C=C=Cc1ccccc1 + Br (hydrogen bromide) ⇌ CC(Br)=Cc1ccccc1                                                  addition of hydrogen bromide to the C=C bond     -113                        -67
C=C=Cc1ccccc1 + [H][H] (hydrogen) ⇌ C=CCc1ccccc1 (allylbenzene)                                           hydrogenation of the C=C bond                    -151                        -114
C=C=Cc1ccccc1 + C=CC=C (1,3-butadiene) ⇌ C=C1CC=CCC1c1ccccc1                                              Diels-Alder reaction with 1,3-butadiene          -200                        -136
C=C=Cc1ccccc1 + C=CC=C (1,3-butadiene) ⇌ C1=CCC(=Cc2ccccc2)CC1                                            Diels-Alder reaction with 1,3-butadiene          -208                        -145
C=C=Cc1ccccc1 + Br (hydrogen bromide) ⇌ BrCC=Cc1ccccc1                                                    addition of hydrogen bromide to the C=C bond     -112                        -67
C=CC=C=CCCO + C (methane) ⇌ C=C=CCCO + C=CC (propene)                                                     exchange of groups with methane                  35                          26
C=CC=C=CCCO + C (methane) ⇌ C=CC=C=CC + CCO (ethanol)                                                     exchange of groups with methane                  15                          5
C=CC=C=CCCO + Cl (hydrogen chloride) ⇌ C=CC=C(Cl)CCCO                                                     addition of hydrogen chloride to the C=C bond    -115                        -69
C=CC=C=CCCO + Br (hydrogen bromide) ⇌ CC(Br)C=C=CCCO                                                      addition of hydrogen bromide to the C=C bond     -62                         -18
C=CC=C=CCCO + BrBr (bromine) ⇌ C=CC=C(Br)C(Br)CCO                                                         addition of bromine to the C=C bond              -167                        -117
C=CC=C=CCCO + C=C (ethylene) ⇌ OCCC=C1C=CCCC1                                                             Diels-Alder reaction with ethylene               -236                        -175
C=CC=C=CCCO + [H][H] (hydrogen) ⇌ CCC=C=CCCO                                                              hydrogenation of the C=C bond                    -108                        -74
C=CC=C=CCCO + Cl (hydrogen chloride) ⇌ OCCC=C=CCCCl                                                       addition of hydrogen chloride to the C=C bond    -51                         -4
C=CC=C=CCCl + Br (hydrogen bromide) ⇌ C=CC(Br)C=CCCl                                                      addition of hydrogen bromide to the C=C bond     -102                        -57
C=CC=C=CCCl + O (water) ⇌ C=CC=C=CCO + Cl (hydrogen chloride)                                             exchange of chlorine for hydroxyl                23                          25
C=CC=C=CCCl + C (methane) ⇌ C=C (ethylene) + CC=C=CCCl                                                    exchange of groups with methane                  34                          29
C=CC=C=CCCl + C (methane) ⇌ C=C=CCCl + C=CC (propene)                                                     exchange of groups with methane                  30                          22
C=CC=C=CCCl + O (water) ⇌ C=CC=C(O)CCCl                                                                   addition of water to the C=C bond                -114                        -66
C=CC=C=CCCl + O (water) ⇌ OCCC=C=CCCl                                                                     addition of water to the C=C bond                -28                         19
C=CC=C=CCCl + BrBr (bromine) ⇌ C=CC=C(Br)C(Br)CCl                                                         addition of bromine to the C=C bond              -168                        -117
C=CC=C=CCCl + BrBr (bromine) ⇌ C=CC(Br)C(Br)=CCCl                                                         addition of bromine to the C=C bond              -143                        -94
CC#CC=C=CB(O)O + [H][H] (hydrogen) ⇌ CC=CC=C=CB(O)O                                                       hydrogenation of the C#C bond to C=C             -174                        -134
CC#CC=C=CB(O)O + O (water) ⇌ CC#CC=C(O)CB(O)O                                                             addition of water to the C=C bond                -126                        -76
CC#CC=C=CB(O)O + C (methane) ⇌ C=C=CB(O)O + CC#CC                                                         exchange of groups with methane                  16                          12
CC#CC=C=CB(O)O + Br (hydrogen bromide) ⇌ CC#CC=CC(Br)B(O)O                                                addition of hydrogen bromide to the C=C bond     -104                        -56
CC#CC=C=CB(O)O + ClCl (chlorine) ⇌ OB(O)C=C=CC#CCCl + Cl (hydrogen chloride)                              chlorination of a saturated carbon               -100                        -96
CC#CC=C=CB(O)O + BrBr (bromine) ⇌ CC#CC(Br)C(Br)=CB(O)O                                                   addition of bromine to the C=C bond              -135                        -84
CC#CC=C=CB(O)O + [H][H] (hydrogen) ⇌ CC#CCC=CB(O)O                                                        hydrogenation of the C=C bond                    -148                        -112
CC#CC=C=CB(O)O + O (water) ⇌ CC#CC=CC(O)B(O)O                                                             addition of water to the C=C bond                -71                         -21
CC#CC=C=CC(=O)O + C=CC=C (1,3-butadiene) ⇌ CC#CC=C1CC=CCC1C(=O)O                                          Diels-Alder reaction with 1,3-butadiene          -227                        -163
CC#CC=C=CC(=O)O + [H][H] (hydrogen) ⇌ CC#CCC=CC(=O)O                                                      hydrogenation of the C=C bond                    -173                        -136
CC#CC=C=CC(=O)O + [H][H] (hydrogen) ⇌ CC=CC=C=CC(=O)O                                                     hydrogenation of the C#C bond to C=C             -170                        -128
CC#CC=C=CC(=O)O + ClCl (chlorine) ⇌ O=C(O)C=C=CC#CCCl + Cl (hydrogen chloride)                            chlorination of a saturated carbon               -100                        -96
CC#CC=C=CC(=O)O + C (methane) ⇌ C#CC (propyne) + CC=C=CC(=O)O                                             exchange of groups with methane                  20                          18
CC#CC=C=CC(=O)O + BrBr (bromine) ⇌ CC#CC(Br)C(Br)=CC(=O)O                                                 addition of bromine to the C=C bond              -140                        -90
CC#CC=C=CC(=O)O + Cl (hydrogen chloride) ⇌ CC#CC=C(Cl)CC(=O)O                                             addition of hydrogen chloride to the C=C bond    -116                        -70
CC#CC=C=CC(=O)O ⇌ C=C=CC#CC + O=C=O (carbon dioxide)                                                      loss of carbon dioxide                           -28                         -72